## Tautomeric equilibria (computed, isolated molecules, 298.15 K, ±0.5 kcal/mol)

tautomer A	tautomer B	ΔH (A to B) (kcal/mol)	ΔG (A to B) (kcal/mol)
C=CC(=N)C(O)NCC(=N)O	C=CC(N)C(=O)NCC(N)=O	-32.6	-32.4
C=CC(=N)C(O)NCC(N)=O	C=CC(N)C(=O)NCC(N)=O	-20.5	-20.0
C=CC(N)=C(O)NCC(N)=O	C=CC(N)C(=O)NCC(N)=O	-18.2	-17.9
C=CC(N)=C(O)NC=C(N)O	C=CC(N)C(=O)NCC(N)=O	-40.1	-40.1
C=CC(N)=C(O)NC=CO	C=CC(N)C(=O)NCC=O	-23.9	-24.3
C=CC(N)C(O)=NC=CO	C=CC(N)C(=O)NCC=O	-18.0	-18.1
C=CC(=N)C(O)NCC=O	C=CC(N)C(=O)NCC=O	-19.1	-20.0
C=CC(N)C(O)=NCC=O	C=CC(N)C(=O)NCC=O	-14.0	-13.7
C=CC(N)=C(O)NCCC(C)=O	C=CC(N)C(=O)NCCC(C)=O	-17.3	-17.4
C=CC(=N)C(O)NCCC(=C)O	C=CC(N)C(=O)NCCC(C)=O	-33.2	-33.1
C=CC(N)C(=O)NCCC(=C)O	C=CC(N)C(=O)NCCC(C)=O	-13.7	-14.1
C=CC(N)C(O)=NCC=C(C)O	C=CC(N)C(=O)NCCC(C)=O	-25.4	-25.4
C=CC(=N)C(O)NCCc1ccccc1	C=CC(N)C(=O)NCCc1ccccc1	-21.5	-20.7
C=CC(N)=C(O)NCCc1ccccc1	C=CC(N)C(=O)NCCc1ccccc1	-15.8	-15.9
C=CC(N)C(O)=NCCc1ccccc1	C=CC(N)C(=O)NCCc1ccccc1	-14.7	-14.6
C=CC(=N)C(O)NCCl	C=CC(N)C(=O)NCCl	-17.7	-17.9
C=CC(N)C(O)=NCCl	C=CC(N)C(=O)NCCl	-14.0	-14.3
C=CC(N)=C(O)NCCl	C=CC(N)C(=O)NCCl	-14.0	-14.4
C=CC(N)=C(O)NCN	C=CC(N)C(=O)NCN	-18.0	-17.7
C=CC(N)C(O)=NCN	C=CC(N)C(=O)NCN	-14.9	-15.1
C=CC(=N)C(O)NCN	C=CC(N)C(=O)NCN	-20.1	-20.1
C=CC(N)=C(O)NCN(C)C	C=CC(N)C(=O)NCN(C)C	-16.2	-16.4
C=CC(N)C(O)=NCN(C)C	C=CC(N)C(=O)NCN(C)C	-12.9	-13.3
C=CC(=N)C(O)NCN(C)C	C=CC(N)C(=O)NCN(C)C	-19.4	-19.4
C=CC(=N)C(O)NCOC	C=CC(N)C(=O)NCOC	-20.0	-20.2
C=CC(N)=C(O)NCOC	C=CC(N)C(=O)NCOC	-19.3	-19.3
C=CC(N)C(O)=NCOC	C=CC(N)C(=O)NCOC	-14.3	-14.3